# Conformers (computed, isolated molecules, atoms numbered as in the SMILES, hydrogens last, machine-learned potential, ±0.1 kcal/mol)

## O=C(O)C[C@H]1COC(=O)[C@@H]1Oc1ccccc1

conformer	shape	ΔE (kcal/mol)
1	O1-C2-O3-H18 0°; O1-C2-C4-C5 -5°; C2-C4-C5-C6 66°; C8-C10-O11-C12 92°; C10-O11-C12-C13 -26°	0.00
2	O1-C2-O3-H18 0°; O1-C2-C4-C5 1°; C2-C4-C5-C6 71°; C8-C10-O11-C12 87°; C10-O11-C12-C13 164°	0.55
3	O1-C2-O3-H18 5°; O1-C2-C4-C5 -85°; C2-C4-C5-C6 -172°; C8-C10-O11-C12 97°; C10-O11-C12-C13 151°	0.92

## O=C1C[C@H](C(F)(F)F)CO1

conformer	shape	ΔE (kcal/mol)
1	C3-C4-C5-F6 65°	0.00
2	C3-C4-C5-F6 -56°	0.23

15
O=C1C[C@H](C(F)(F)F)CO1 conformer 1, 0.00 kcal/mol
O 0.144 -0.720 -3.074
C -0.016 -0.310 -1.966
C 0.546 -0.866 -0.672
C 0.367 0.286 0.303
C 0.151 -0.137 1.730
F 1.227 -0.759 2.220
F -0.095 0.922 2.511
F -0.886 -0.973 1.858
C -0.838 1.027 -0.285
O -0.778 0.783 -1.694
H -0.059 -1.728 -0.389
H 1.570 -1.193 -0.812
H 1.243 0.934 0.297
H -1.777 0.634 0.103
H -0.800 2.099 -0.129

15
O=C1C[C@H](C(F)(F)F)CO1 conformer 2, 0.23 kcal/mol
O 0.651 1.382 -2.535
C 0.230 0.695 -1.657
C -0.423 1.136 -0.362
C -0.464 -0.126 0.491
C 0.684 -0.171 1.470
F 1.867 -0.068 0.856
F 0.604 0.825 2.356
F 0.689 -1.319 2.158
C -0.354 -1.241 -0.558
O 0.264 -0.661 -1.708
H -1.426 1.491 -0.596
H 0.132 1.960 0.077
H -1.373 -0.219 1.078
H 0.260 -2.076 -0.232
H -1.340 -1.608 -0.839

## O=C1C[C@H](C(F)F)CO1

conformer	shape	ΔE (kcal/mol)
1	C3-C4-C5-F6 65°	0.00
2	C3-C4-C5-F6 -176°	0.29

15
O=C1C[C@H](C(F)F)CO1 conformer 1, 0.00 kcal/mol
O 0.522 -2.664 1.107
C 0.374 -1.691 0.432
C 1.093 -0.360 0.531
C 0.225 0.582 -0.291
C -0.812 1.260 0.570
F -0.204 2.068 1.474
F -1.602 2.050 -0.204
C -0.435 -0.384 -1.275
O -0.526 -1.639 -0.586
H 2.083 -0.478 0.091
H 1.220 -0.073 1.571
H 0.786 1.363 -0.800
H -1.458 0.569 1.114
H -1.439 -0.088 -1.564
H 0.173 -0.517 -2.168

15
O=C1C[C@H](C(F)F)CO1 conformer 2, 0.29 kcal/mol
O 0.094 -2.235 -2.233
C -0.110 -1.450 -1.359
C 0.831 -0.398 -0.805
C -0.097 0.540 -0.048
C 0.535 1.184 1.151
F -0.389 1.930 1.814
F 1.527 2.023 0.763
C -1.248 -0.392 0.333
O -1.293 -1.391 -0.691
H 1.531 -0.901 -0.133
H 1.401 0.065 -1.602
H -0.457 1.335 -0.702
H 0.956 0.467 1.857
H -2.213 0.103 0.363
H -1.068 -0.882 1.293